# Computed conformers (isolated molecules, atoms numbered as in the SMILES, hydrogens last, ±0.004 eV)

## FC(F)(F)O[C@H]1C[C@@H](C/C=C\c2nnon2)CCc2nscc2S1

conformer	shape	relative energy (eV)
1	F1-C2-O5-C6 177°; C2-O5-C6-C7 135°; C7-C8-C9-C10 -62°; C8-C9-C10-C11 -83°; C10-C11-C12-N13 -172°	0.000
2	F1-C2-O5-C6 57°; C2-O5-C6-C7 136°; C7-C8-C9-C10 64°; C8-C9-C10-C11 -110°; C10-C11-C12-N13 7°	0.027
3	F1-C2-O5-C6 177°; C2-O5-C6-C7 136°; C7-C8-C9-C10 65°; C8-C9-C10-C11 115°; C10-C11-C12-N13 -7°	0.048
4	F1-C2-O5-C6 -77°; C2-O5-C6-C7 -72°; C7-C8-C9-C10 -168°; C8-C9-C10-C11 83°; C10-C11-C12-N13 169°	0.128
5	F1-C2-O5-C6 177°; C2-O5-C6-C7 139°; C7-C8-C9-C10 -173°; C8-C9-C10-C11 -129°; C10-C11-C12-N13 -8°	0.147

## FC(F)(F)OC1C[C@H](Cl)C[C@@H](Cl)C1

conformer	shape	relative energy (eV)
1	F1-C2-O5-C6 62°; C2-O5-C6-C7 106°; O5 on C6 equatorial; Cl9 on C8 axial; Cl12 on C11 equatorial	0.000
2	F1-C2-O5-C6 -162°; C2-O5-C6-C7 171°; O5 on C6 equatorial; Cl9 on C8 axial; Cl12 on C11 equatorial	0.040
3	F1-C2-O5-C6 167°; C2-O5-C6-C7 -86°; O5 on C6 equatorial; Cl9 on C8 axial; Cl12 on C11 equatorial	0.127
4	F1-C2-O5-C6 -80°; C2-O5-C6-C7 66°; O5 on C6 axial; Cl9 on C8 equatorial; Cl12 on C11 axial	0.139
5	F1-C2-O5-C6 62°; C2-O5-C6-C7 101°	0.266

## FC(F)(F)O[C@H]1C[C@@H](Cl)C[C@@H](Cl)C1

conformer	shape	relative energy (eV)
1	F1-C2-O5-C6 -58°; C2-O5-C6-C7 102°; O5 on C6 equatorial; Cl9 on C8 equatorial; Cl12 on C11 equatorial	0.000
2	F1-C2-O5-C6 -75°; C2-O5-C6-C7 -86°; O5 on C6 equatorial; Cl9 on C8 equatorial; Cl12 on C11 equatorial	0.126
3	F1-C2-O5-C6 -176°; C2-O5-C6-C7 96°	0.316